Relaxed molecules, computed positions (Å). Atoms in the order of the SMILES, hydrogens last

Positions:
C1 1.61 -5.34 -2.27
C2 1.39 -3.93 -1.96
C3 1.21 -2.77 -1.69
C4 1.00 -1.39 -1.39
C5 0.80 -0.92 -0.15
C6 0.58 0.49 0.16
C7 1.07 1.05 1.48
C8 -0.40 0.86 1.27
C9 -1.27 2.04 1.11
C10 -1.09 3.31 1.58
C11 -2.16 4.19 1.24
C12 -3.13 3.57 0.50
S13 -2.75 1.92 0.23
H14 1.80 -5.47 -3.34
H15 0.74 -5.94 -2.01
H16 2.47 -5.73 -1.73
H17 1.02 -0.70 -2.23
H18 0.79 -1.62 0.68
H19 0.60 1.18 -0.68
H20 1.58 0.36 2.15
H21 1.46 2.06 1.47
H22 -0.84 0.01 1.77
H23 -0.24 3.60 2.17
H24 -2.20 5.23 1.52
H25 -4.04 3.99 0.11

Bonds of each atom but hydrogen, with their lengths:
C1: C2 1.46, H14 1.09, H15 1.09, H16 1.09
C2: C1 1.46, C3 1.20
C3: C2 1.20, C4 1.43
C4: C3 1.43, C5 1.34, H17 1.09
C5: C4 1.34, C6 1.46, H18 1.09
C6: C5 1.46, C7 1.52, C8 1.53, H19 1.09
C7: C6 1.52, C8 1.50, H20 1.09, H21 1.08
C8: C6 1.53, C7 1.50, C9 1.47, H22 1.08
C9: C8 1.47, C10 1.37, S13 1.73
C10: C9 1.37, C11 1.43, H23 1.07
C11: C10 1.43, C12 1.37, H24 1.08
C12: C11 1.37, S13 1.71, H25 1.08
S13: C9 1.73, C12 1.71

Double bond: C4=C5
Triple bond: C2#C3
Aromatic bonds: C9:C10, C9:S13, C10:C11, C11:C12, C12:S13

SMILES: CC#C/C=C/[C@@H]1C[C@H]1c1cccs1

---

Positions:
N1 -3.12 0.06 -0.24
C2 -1.81 -0.41 -0.13
C3 -1.49 -1.71 -0.50
C4 -0.17 -2.15 -0.43
C5 0.84 -1.30 0.00
C6 0.53 0.01 0.38
C7 1.61 0.95 0.82
C8 2.16 1.70 -0.38
F9 3.16 2.57 0.03
C10 -0.79 0.44 0.31
H11 -3.82 -0.66 -0.19
H12 -3.34 0.83 0.36
H13 -2.27 -2.38 -0.84
H14 0.07 -3.17 -0.72
H15 1.86 -1.65 0.06
H16 1.22 1.68 1.53
H17 2.42 0.41 1.30
H18 1.39 2.29 -0.87
H19 2.60 1.01 -1.10
H20 -1.04 1.46 0.60

Bonds of each atom but hydrogen, with their lengths:
N1: C2 1.40, H11 1.01, H12 1.00
C2: N1 1.40, C3 1.39, C10 1.40
C3: C2 1.39, C4 1.39, H13 1.08
C4: C3 1.39, C5 1.39, H14 1.09
C5: C4 1.39, C6 1.40, H15 1.08
C6: C5 1.40, C7 1.50, C10 1.39
C7: C6 1.50, C8 1.52, H16 1.09, H17 1.09
C8: C7 1.52, F9 1.39, H18 1.09, H19 1.09
F9: C8 1.39
C10: C2 1.40, C6 1.39, H20 1.09

Aromatic bonds: C2:C3, C2:C10, C3:C4, C4:C5, C5:C6, C6:C10

SMILES: Nc1cccc(CCF)c1

---

Positions:
C1 3.17 0.74 2.35
C2 2.89 0.38 1.23
C3 2.55 -0.02 -0.13
C4 1.89 1.10 -0.94
C5 0.59 1.59 -0.33
O6 0.15 2.64 -1.19
C7 -0.44 0.49 -0.21
C8 -0.73 -0.07 1.03
C9 -1.65 -1.11 1.15
C10 -2.30 -1.61 0.02
N11 -3.17 -2.70 0.11
C12 -2.01 -1.04 -1.23
C13 -1.09 -0.01 -1.33
H14 3.42 1.04 3.34
H15 3.45 -0.35 -0.64
H16 1.87 -0.88 -0.08
H17 1.69 0.74 -1.95
H18 2.57 1.95 -1.02
H19 0.79 1.98 0.67
H20 -0.71 2.93 -0.88
H21 -0.24 0.30 1.92
H22 -1.86 -1.55 2.12
H23 -3.60 -2.80 1.02
H24 -3.85 -2.74 -0.62
H25 -2.50 -1.42 -2.11
H26 -0.89 0.43 -2.30

Bonds of each atom but hydrogen, with their lengths:
C1: C2 1.21, H14 1.06
C2: C1 1.21, C3 1.46
C3: C2 1.46, C4 1.53, H15 1.09, H16 1.10
C4: C3 1.53, C5 1.52, H17 1.09, H18 1.09
C5: C4 1.52, O6 1.43, C7 1.51, H19 1.09
O6: C5 1.43, H20 0.96
C7: C5 1.51, C8 1.39, C13 1.39
C8: C7 1.39, C9 1.39, H21 1.08
C9: C8 1.39, C10 1.40, H22 1.09
C10: C9 1.40, N11 1.40, C12 1.40
N11: C10 1.40, H23 1.01, H24 1.00
C12: C10 1.40, C13 1.38, H25 1.08
C13: C7 1.39, C12 1.38, H26 1.08

Triple bond: C1#C2
Aromatic bonds: C7:C8, C7:C13, C8:C9, C9:C10, C10:C12, C12:C13

SMILES: C#CCC[C@@H](O)c1ccc(N)cc1